Calculated positions (Å), a molecule relaxed and distorted. Atoms in the order of the SMILES, hydrogens last

**NC(=O)[C@@H](Br)CCC=O**

Relaxed:
Positions:
N1 -0.43 2.07 -1.59
C2 -0.64 0.80 -1.20
O3 -1.75 0.33 -1.01
C4 0.57 -0.07 -0.88
Br5 2.16 0.43 -1.89
C6 0.91 -0.03 0.61
C7 -0.24 -0.50 1.50
C8 -0.58 -1.95 1.33
O9 0.05 -2.72 0.64
H10 -1.23 2.62 -1.83
H11 0.48 2.36 -1.91
H12 0.34 -1.08 -1.19
H13 1.19 0.99 0.88
H14 1.77 -0.67 0.77
H15 0.02 -0.35 2.55
H16 -1.15 0.08 1.33
H17 -1.46 -2.30 1.89

3.88 eV higher:
Positions:
N1 -0.51 2.03 -1.56
C2 -0.67 0.71 -1.11
O3 -1.79 0.32 -0.96
C4 0.55 -0.13 -0.79
Br5 2.12 0.50 -1.82
C6 1.00 -0.10 0.64
C7 -0.19 -0.52 1.40
C8 -0.54 -1.94 1.26
O9 0.12 -2.71 0.59
H10 -1.26 2.61 -1.83
H11 0.37 2.51 -1.89
H12 0.32 -0.94 -1.15
H13 1.33 1.03 0.84
H14 1.63 -0.59 0.79
H15 -0.09 -0.24 2.46
H16 -1.14 0.12 1.28
H17 -1.41 -2.33 1.82